# Calculated isomers (gas phase, 298.15 K)

## C9H15NS (±0.9 kJ/mol)

isomer: relative enthalpy (kJ/mol)
- C1CC[C@]23NCS[C@@H]2C[C@@H]3C1: 99
- C1CC[C@]23NCS[C@H]2C[C@H]3C1: 45
- C1CC[C@]23NCS[C@@H]2C[C@H]3C1: 258
- C1CC[C@]23NCS[C@H]2C[C@@H]3C1: 0

## C11H11BrOS (±3 kJ/mol)

- C=C[C@H](Br)S/C=C/Oc1ccccc1: 98
- Br[C@H](CCc1cccs1)c1ccco1: 0

## C8H9F (±1.7 kJ/mol)

- C#C/C=C(/CF)C1CC1: 194
- C#CC1=CCC[C@H]1CF: 93
- C#C[C@H]1CCC=C1CF: 108
- FC1=C[C@H]2C=CC[C@@H]1C2: 0
- C#CCC1=C[C@H](CF)C1: 204
- CC#C/C(=C\F)C1CC1: 183
- C#C/C=C\[C@H]1C[C@@H]1CF: 189
- C#CC[C@H]1CCC=C1F: 104